# Conformers, calculated (isolated molecules, atoms numbered as in the SMILES, hydrogens last, ±0.4 kJ/mol)

## C=C(CO/C=C/B(O)O)[C@H]1CO1

conformer: shape | energy above the lowest (kJ/mol)
1: C1-C2-C3-O4 -15°; C2-C3-O4-C5 -79°; C3-O4-C5-C6 4°; C5-C6-B7-O8 -1°; C6-B7-O8-H19 180° | 0.0
2: C1-C2-C3-O4 120°; C2-C3-O4-C5 178°; C3-O4-C5-C6 1°; C5-C6-B7-O8 -1°; C6-B7-O8-H19 179° | 0.5
3: C1-C2-C3-O4 -6°; C2-C3-O4-C5 -82°; C3-O4-C5-C6 5°; C5-C6-B7-O8 2°; C6-B7-O8-H19 -179° | 13.0
4: C1-C2-C3-O4 120°; C2-C3-O4-C5 177°; C3-O4-C5-C6 0°; C5-C6-B7-O8 -17°; C6-B7-O8-H19 -6° | 14.4

## C=C(CO/C=C\B(O)O)[C@H]1CO1

1: C1-C2-C3-O4 127°; C2-C3-O4-C5 173°; C3-O4-C5-C6 -168°; C5-C6-B7-O8 0°; C6-B7-O8-H19 -1° | 0.0
2: C1-C2-C3-O4 -3°; C2-C3-O4-C5 -81°; C3-O4-C5-C6 168°; C5-C6-B7-O8 -179°; C6-B7-O8-H19 180° | 4.1
3: C1-C2-C3-O4 123°; C2-C3-O4-C5 -70°; C3-O4-C5-C6 159°; C5-C6-B7-O8 1°; C6-B7-O8-H19 2° | 4.4
4: C1-C2-C3-O4 118°; C2-C3-O4-C5 161°; C3-O4-C5-C6 167°; C5-C6-B7-O8 179°; C6-B7-O8-H19 -1° | 16.5

## NC[C@H]1CC[C@H]2CCN(C(=O)c3cnsc3)[C@H]2C1

1: H19-N1-C2-C3 -60°; N1-C2-C3-C4 64°; C8-N9-C10-O11 175°; N9-C10-C12-C13 156°; C2 on C3 equatorial; C7 on C6 axial; N9 on C17 equatorial | 0.0
2: H19-N1-C2-C3 70°; N1-C2-C3-C4 173°; C8-N9-C10-O11 174°; N9-C10-C12-C13 156°; C2 on C3 equatorial; C7 on C6 axial; N9 on C17 equatorial | 0.1
3: H19-N1-C2-C3 70°; N1-C2-C3-C4 63°; C8-N9-C10-O11 -3°; N9-C10-C12-C13 45°; C2 on C3 equatorial; C7 on C6 axial; N9 on C17 equatorial | 0.2
4: H19-N1-C2-C3 -171°; N1-C2-C3-C4 62°; C8-N9-C10-O11 8°; N9-C10-C12-C13 -30°; C2 on C3 equatorial; C7 on C6 axial; N9 on C17 equatorial | 0.7
5: H19-N1-C2-C3 -78°; N1-C2-C3-C4 -63°; C8-N9-C10-O11 -3°; N9-C10-C12-C13 -137°; C2 on C3 equatorial; C7 on C6 axial; N9 on C17 equatorial | 1.5

## NC[C@H]1CC[C@H]2CCN(C(=O)c3cnsc3)[C@@H]2C1

1: H19-N1-C2-C3 69°; N1-C2-C3-C4 65°; C8-N9-C10-O11 151°; N9-C10-C12-C13 -30°; C2 on C3 axial; C7 on C6 equatorial; N9 on C17 equatorial | 0.0
2: H19-N1-C2-C3 -77°; N1-C2-C3-C4 62°; C8-N9-C10-O11 151°; N9-C10-C12-C13 156°; C2 on C3 axial; C7 on C6 equatorial; N9 on C17 equatorial | 3.8
3: H19-N1-C2-C3 -162°; N1-C2-C3-C4 171°; C8-N9-C10-O11 -12°; N9-C10-C12-C13 -47°; C2 on C3 axial; C7 on C6 equatorial; N9 on C17 equatorial | 4.1
4: H19-N1-C2-C3 166°; N1-C2-C3-C4 -70°; C8-N9-C10-O11 149°; N9-C10-C12-C13 -26°; C2 on C3 axial; C7 on C6 equatorial; N9 on C17 equatorial | 5.5
5: H19-N1-C2-C3 69°; N1-C2-C3-C4 66°; C8-N9-C10-O11 -12°; N9-C10-C12-C13 138°; C2 on C3 axial; C7 on C6 equatorial; N9 on C17 equatorial | 7.1